Bond dissociation enthalpies (calculated, isolated molecules, 298.15 K, ±2 kJ/mol)

**OB(O)COC=CC(F)(F)F**

bond: radicals formed | bond dissociation enthalpy (kJ/mol)
C-O: [CH2]B(O)O + [O]C=CC(F)(F)F | 276
C-H: OB(O)[CH]OC=CC(F)(F)F + [H] | 384
C-O: [O]CB(O)O + [CH]=CC(F)(F)F | 424
C-B: O[B]O + [CH2]OC=CC(F)(F)F | 431
C-H: OB(O)CO[C]=CC(F)(F)F + [H] | 468
C-C: [CH]=COCB(O)O + F[C](F)F | 473
O-H: [O]B(O)COC=CC(F)(F)F + [H] | 490
C-H: OB(O)COC=[C]C(F)(F)F + [H] | 490
C-F: OB(O)COC=C[C](F)F + [F] | 497
B-O: [OH] + O[B]COC=CC(F)(F)F | 633

**OC=COCC(F)(F)F**

C-O: [O]C=CO + [CH2]C(F)(F)F | 212
O-H: [O]C=COCC(F)(F)F + [H] | 334
C-C: [CH2]OC=CO + F[C](F)F | 395
C-H: OC=CO[CH]C(F)(F)F + [H] | 405
C-O: [CH]=CO + [O]CC(F)(F)F | 416
C-O: [OH] + [CH]=COCC(F)(F)F | 451
C-H: O[C]=COCC(F)(F)F + [H] | 465
C-H: OC=[C]OCC(F)(F)F + [H] | 470
C-F: OC=COC[C](F)F + [F] | 531

**OCC=COC[SiH3]**

C-O: [O]C=CCO + [CH2][SiH3] | 241
C-H: O[CH]C=COC[SiH3] + [H] | 330
C-O: [OH] + [CH2]C=COC[SiH3] | 333
C-Si: [CH2]OC=CCO + [SiH3] | 338
C-H: OCC=CO[CH][SiH3] + [H] | 387
Si-H: OCC=COC[SiH2] + [H] | 389
C-O: [CH]=CCO + [O]C[SiH3] | 393
C-C: [CH2]O + [CH]=COC[SiH3] | 420
O-H: [O]CC=COC[SiH3] + [H] | 443
C-H: OCC=[C]OC[SiH3] + [H] | 461
C-H: OC[C]=COC[SiH3] + [H] | 464